Conformers (computed, isolated molecules, atoms numbered as in the SMILES, hydrogens last, machine-learned potential, ±0.004 eV)

CC/C=C/[C@H](O)CC(=O)O

| conformer | shape | ΔE (eV) |
| --- | --- | --- |
| 1 | C1-C2-C3-C4 1°; C3-C4-C5-O6 2°; C4-C5-O6-H19 176°; C4-C5-C7-C8 -177°; C5-C7-C8-O9 -11°; hydrogen bond O6-H···O9 2.09 Å | 0.000 |
| 2 | C1-C2-C3-C4 -120°; C3-C4-C5-O6 -121°; C4-C5-O6-H19 -66°; C4-C5-C7-C8 64°; C5-C7-C8-O9 18°; hydrogen bond O6-H···O9 2.09 Å | 0.036 |
| 3 | C1-C2-C3-C4 -1°; C3-C4-C5-O6 136°; C4-C5-O6-H19 -71°; C4-C5-C7-C8 63°; C5-C7-C8-O9 32°; hydrogen bond O6-H···O9 2.05 Å | 0.047 |
| 4 | C1-C2-C3-C4 116°; C3-C4-C5-O6 -127°; C4-C5-O6-H19 51°; C4-C5-C7-C8 -72°; C5-C7-C8-O9 -24° | 0.066 |
| 5 | C1-C2-C3-C4 -121°; C3-C4-C5-O6 -126°; C4-C5-O6-H19 51°; C4-C5-C7-C8 -72°; C5-C7-C8-O9 -24° | 0.069 |

CC/C=C\[C@H](O)CC(=O)O

| conformer | shape | ΔE (eV) |
| --- | --- | --- |
| 1 | C1-C2-C3-C4 115°; C3-C4-C5-O6 -143°; C4-C5-O6-H19 177°; C4-C5-C7-C8 179°; C5-C7-C8-O9 -7°; hydrogen bond O6-H···O9 2.11 Å | 0.000 |
| 2 | C1-C2-C3-C4 118°; C3-C4-C5-O6 -137°; C4-C5-O6-H19 -66°; C4-C5-C7-C8 63°; C5-C7-C8-O9 18°; hydrogen bond O6-H···O9 2.09 Å | 0.034 |
| 3 | C1-C2-C3-C4 -114°; C3-C4-C5-O6 -138°; C4-C5-O6-H19 -66°; C4-C5-C7-C8 63°; C5-C7-C8-O9 19°; hydrogen bond O6-H···O9 2.09 Å | 0.038 |
| 4 | C1-C2-C3-C4 125°; C3-C4-C5-O6 42°; C4-C5-O6-H19 175°; C4-C5-C7-C8 -176°; C5-C7-C8-O9 -10°; hydrogen bond O6-H···O9 2.09 Å | 0.075 |
| 5 | C1-C2-C3-C4 119°; C3-C4-C5-O6 -128°; C4-C5-O6-H19 61°; C4-C5-C7-C8 -174°; C5-C7-C8-O9 41° | 0.079 |

CC/C=C\[C@H](O)CCl

| conformer | shape | ΔE (eV) |
| --- | --- | --- |
| 1 | C1-C2-C3-C4 121°; C3-C4-C5-O6 -154°; C4-C5-O6-H17 -175°; C4-C5-C7-Cl8 179° | 0.000 |
| 2 | C1-C2-C3-C4 -115°; C3-C4-C5-O6 -155°; C4-C5-O6-H17 -175°; C4-C5-C7-Cl8 178° | 0.002 |
| 3 | C1-C2-C3-C4 -111°; C3-C4-C5-O6 -126°; C4-C5-O6-H17 45°; C4-C5-C7-Cl8 -70° | 0.041 |
| 4 | C1-C2-C3-C4 -104°; C3-C4-C5-O6 39°; C4-C5-O6-H17 -177°; C4-C5-C7-Cl8 -177° | 0.062 |
| 5 | C1-C2-C3-C4 -116°; C3-C4-C5-O6 -128°; C4-C5-O6-H17 -68°; C4-C5-C7-Cl8 64° | 0.065 |